Acidities (computed, isolated molecules, 298.15 K, ±0.5 kcal/mol):

CC(=O)Nc1coc(C(=O)O)n1:

ion formed: atom, deprotonation enthalpy (kcal/mol)
- CC(=O)Nc1coc(C(=O)[O-])n1: O, 332.5
- CC(=O)[N-]c1coc(C(=O)O)n1: N, 334.7
- [CH2-]C(=O)Nc1coc(C(=O)O)n1: C, 362.1

OCC1CCCSCC1:

- [O-]CC1CCCSCC1: O, 370.7

C=Cc1cc(S)cc(C(C)=O)n1:

- C=Cc1cc([S-])cc(C(C)=O)n1: S, 326.7
- C=Cc1cc(S)cc(C([CH2-])=O)n1: C, 358.7

C#CC=CC(=O)CCC:

- C#CC=CC(=O)[CH-]CC: C, 354.4
- [C-]#CC=CC(=O)CCC: C, 360.0

COOCC(=O)CNC(C)=O:

- COOCC(=O)[CH-]NC(C)=O: C, 347.0
- COOCC(=O)C[N-]C(C)=O: N, 349.8
- [CH2-]C(=O)NCC(=O)COOC: C, 368.0

CS(=O)(=O)COC(=O)CC#N:

- CS(=O)(=O)COC(=O)[CH-]C#N: C, 324.3
- CS(=O)(=O)[CH-]OC(=O)CC#N: C, 350.2
- [CH2-]S(=O)(=O)COC(=O)CC#N: C, 352.9

COc1cc(F)[nH]n1:

- COc1cc(F)[n-]n1: N, 343.8

CC(=O)CNCC(C)C:

- CC(=O)[CH-]NCC(C)C: C, 362.5
- [CH2-]C(=O)CNCC(C)C: C, 362.9
- CC(=O)C[N-]CC(C)C: N, 378.3